Reaction enthalpies from bond strengths, computed (gas phase, 298.15 K, bond dissociation enthalpies in kcal/mol, ±0.5 kcal/mol):

C#Cc1ccc(C=O)o1 + F → O=CF + C#Cc1ccco1
Broken: C-C in C#Cc1ccc(C=O)o1 106.0, F-H in F 136.3
Formed: C-F in O=CF 120.5, C-H in C#Cc1ccco1 119.8
ΔH = 242.3 - 240.3 = 2.0 kcal/mol